Conformers of COC[C@@H](O)[C@H](O)C(N)=O, computed (gas phase, atoms numbered as in the SMILES, hydrogens last, from a machine-learned potential, ±0.1 kcal/mol):

conformer: shape | energy above the lowest (kcal/mol)
1: C1-O2-C3-C4 179°; O2-C3-C4-O5 178°; C3-C4-O5-H17 79°; C3-C4-C6-O7 68°; C4-C6-O7-H19 -37°; hydrogen bond O5-H···O10 1.92 Å; hydrogen bond O7-H···O2 1.88 Å | 0.00
2: C1-O2-C3-C4 -179°; O2-C3-C4-O5 -52°; C3-C4-O5-H17 36°; C3-C4-C6-O7 -166°; C4-C6-O7-H19 34°; hydrogen bond O5-H···O2 2.11 Å; hydrogen bond O7-H···O5 2.04 Å | 1.40
3: C1-O2-C3-C4 86°; O2-C3-C4-O5 54°; C3-C4-O5-H17 -40°; C3-C4-C6-O7 69°; C4-C6-O7-H19 -129°; hydrogen bond O5-H···O2 2.20 Å; hydrogen bond O7-H···O10 1.95 Å; hydrogen bond N9-H···O5 2.09 Å | 1.71
4: C1-O2-C3-C4 -178°; O2-C3-C4-O5 54°; C3-C4-O5-H17 -44°; C3-C4-C6-O7 -171°; C4-C6-O7-H19 39°; hydrogen bond O5-H···O2 2.16 Å; hydrogen bond O7-H···O5 2.07 Å | 1.76
5: C1-O2-C3-C4 176°; O2-C3-C4-O5 -71°; C3-C4-O5-H17 82°; C3-C4-C6-O7 -74°; C4-C6-O7-H19 56°; hydrogen bond O5-H···O7 2.25 Å; hydrogen bond O7-H···O2 1.92 Å | 2.05